# Computed conformers (gas phase, atoms numbered as in the SMILES, hydrogens last, from a machine-learned potential, ±0.4 kJ/mol)

## O=C(O)c1c[nH]c(C2CC2)n1

| conformer | shape | ΔE (kJ/mol) |
| --- | --- | --- |
| 1 | O1-C2-O3-H12 -180°; O1-C2-C4-C5 0°; N6-C7-C8-C9 157°; hydrogen bond O3-H···N11 2.09 Å | 0.0 |
| 2 | O1-C2-O3-H12 0°; O1-C2-C4-C5 1°; N6-C7-C8-C9 -148° | 8.2 |
| 3 | O1-C2-O3-H12 0°; O1-C2-C4-C5 0°; N6-C7-C8-C9 -35° | 15.2 |
| 4 | O1-C2-O3-H12 0°; O1-C2-C4-C5 180°; N6-C7-C8-C9 -35° | 17.7 |

## CS[C@@H]1[C@@H]2CCC[C@H]2N[C@@H]1[C@@H](C)c1ncnc2c1CCO2

| conformer | shape | ΔE (kJ/mol) |
| --- | --- | --- |
| 1 | C1-S2-C3-C4 -88°; N9-C10-C11-C12 61°; C10-C11-C13-N14 -42° | 0.0 |
| 2 | C1-S2-C3-C4 -89°; N9-C10-C11-C12 60°; C10-C11-C13-N14 -47° | 0.3 |
| 3 | C1-S2-C3-C4 -120°; N9-C10-C11-C12 65°; C10-C11-C13-N14 -43° | 1.4 |
| 4 | C1-S2-C3-C4 -84°; N9-C10-C11-C12 171°; C10-C11-C13-N14 66°; hydrogen bond N9-H···N14 2.08 Å | 13.3 |
| 5 | C1-S2-C3-C4 -82°; N9-C10-C11-C12 -47°; C10-C11-C13-N14 87° | 15.6 |

## CS[C@@H]1[C@H]2CCC[C@@H]2N[C@@H]1[C@@H](C)c1ncnc2c1CCO2

| conformer | shape | ΔE (kJ/mol) |
| --- | --- | --- |
| 1 | C1-S2-C3-C4 -170°; N9-C10-C11-C12 -55°; C10-C11-C13-N14 84° | 0.0 |
| 2 | C1-S2-C3-C4 -69°; N9-C10-C11-C12 49°; C10-C11-C13-N14 -45° | 1.3 |
| 3 | C1-S2-C3-C4 -162°; N9-C10-C11-C12 -44°; C10-C11-C13-N14 -27° | 3.1 |
| 4 | C1-S2-C3-C4 45°; N9-C10-C11-C12 51°; C10-C11-C13-N14 -46° | 3.6 |

## CC(=O)N[C@@H]1C[C@@H]2CCCCC[C@@]23CNC[C@@H](S(C)(=O)=O)[C@@H]3C1

| conformer | shape | ΔE (kJ/mol) |
| --- | --- | --- |
| 1 | C1-C2-N4-C5 -176°; C2-N4-C5-C6 -76°; C16-C17-S18-C19 -43°; N4 on C5 equatorial; C8 on C7 equatorial; C12 on C13 axial; C14 on C13 equatorial; C17 on C22 equatorial; C12 on C13 axial; C7 on C13 equatorial; S18 on C17 equatorial; C23 on C22 equatorial | 0.0 |
| 2 | C1-C2-N4-C5 180°; C2-N4-C5-C6 62°; C16-C17-S18-C19 -42°; N4 on C5 equatorial; C8 on C7 equatorial; C12 on C13 axial; C14 on C13 equatorial; C17 on C22 equatorial; C12 on C13 axial; C7 on C13 equatorial; S18 on C17 equatorial; C23 on C22 equatorial | 1.5 |
| 3 | C1-C2-N4-C5 178°; C2-N4-C5-C6 64°; C16-C17-S18-C19 -149°; N4 on C5 equatorial; C8 on C7 equatorial; C12 on C13 axial; C14 on C13 equatorial; C17 on C22 equatorial; C12 on C13 axial; C7 on C13 equatorial; S18 on C17 equatorial; C23 on C22 equatorial | 1.8 |
| 4 | C1-C2-N4-C5 175°; C2-N4-C5-C6 64°; C16-C17-S18-C19 78°; N4 on C5 equatorial; C8 on C7 equatorial; C12 on C13 axial; C14 on C13 equatorial; C17 on C22 equatorial; C12 on C13 axial; C7 on C13 equatorial; S18 on C17 equatorial; C23 on C22 equatorial | 5.4 |

## CC(=O)N[C@@H]1C[C@@H]2CCCCC[C@@]23CNC[C@@H](S(C)(=O)=O)[C@H]3C1

| conformer | shape | ΔE (kJ/mol) |
| --- | --- | --- |
| 1 | C1-C2-N4-C5 -174°; C2-N4-C5-C6 -70°; C16-C17-S18-C19 -78°; N4 on C5 axial; C8 on C7 axial; C12 on C13 equatorial; C14 on C13 axial; C17 on C22 equatorial; C12 on C13 axial; C7 on C13 equatorial; S18 on C17 equatorial; C23 on C22 axial | 0.0 |
| 2 | C1-C2-N4-C5 -177°; C2-N4-C5-C6 -71°; C16-C17-S18-C19 -83° | 5.3 |
| 3 | C1-C2-N4-C5 175°; C2-N4-C5-C6 -175°; C16-C17-S18-C19 167°; N4 on C5 axial; C8 on C7 axial; C12 on C13 equatorial; C14 on C13 axial; C17 on C22 equatorial; C12 on C13 axial; C7 on C13 equatorial; S18 on C17 equatorial; C23 on C22 axial | 7.3 |
| 4 | C1-C2-N4-C5 -179°; C2-N4-C5-C6 67°; C16-C17-S18-C19 -177° | 9.2 |
| 5 | C1-C2-N4-C5 -172°; C2-N4-C5-C6 -71°; C16-C17-S18-C19 -80°; N4 on C5 axial; C8 on C7 axial; C12 on C13 equatorial; C14 on C13 axial; C17 on C22 equatorial; C12 on C13 axial; C7 on C13 equatorial; S18 on C17 equatorial; C23 on C22 axial | 10.8 |

## O=C(O)/C=C\C(=O)CCF

| conformer | shape | ΔE (kJ/mol) |
| --- | --- | --- |
| 1 | O1-C2-O3-H11 0°; O1-C2-C4-C5 -1°; C4-C5-C6-O7 107°; C5-C6-C8-C9 157°; C6-C8-C9-F10 177° | 0.0 |
| 2 | O1-C2-O3-H11 -180°; O1-C2-C4-C5 179°; C4-C5-C6-O7 0°; C5-C6-C8-C9 179°; C6-C8-C9-F10 -180°; hydrogen bond O3-H···O7 1.64 Å | 0.5 |
| 3 | O1-C2-O3-H11 -1°; O1-C2-C4-C5 0°; C4-C5-C6-O7 112°; C5-C6-C8-C9 -107°; C6-C8-C9-F10 63° | 0.7 |
| 4 | O1-C2-O3-H11 -1°; O1-C2-C4-C5 5°; C4-C5-C6-O7 98°; C5-C6-C8-C9 -161°; C6-C8-C9-F10 73° | 1.9 |
| 5 | O1-C2-O3-H11 -179°; O1-C2-C4-C5 171°; C4-C5-C6-O7 9°; C5-C6-C8-C9 -85°; C6-C8-C9-F10 66°; hydrogen bond O3-H···O7 1.64 Å | 2.5 |